Calculated effects of one substituent (gas phase, 298.15 K, ±0.02 eV):

**Bond dissociation enthalpy**

substituent	molecule	product	bond dissociation enthalpy (eV)
dimethylamino	CC(=O)c1cc(N(C)C)ccn1	CC(=O)c1cc(N(C)C)[c]cn1 + [H]	4.873
tert-butyl	CC(=O)c1cc(C(C)(C)C)ccn1	CC(=O)c1cc(C(C)(C)C)[c]cn1 + [H]	4.875
isopropyl	CC(=O)c1cc(C(C)C)ccn1	CC(=O)c1cc(C(C)C)[c]cn1 + [H]	4.901
vinyl	C=Cc1ccnc(C(C)=O)c1	C=Cc1[c]cnc(C(C)=O)c1 + [H]	4.906
cyclopropyl	CC(=O)c1cc(C2CC2)ccn1	CC(=O)c1cc(C2CC2)[c]cn1 + [H]	4.911
phenyl	CC(=O)c1cc(-c2ccccc2)ccn1	CC(=O)c1cc(-c2ccccc2)[c]cn1 + [H]	4.914
carbamoyl	CC(=O)c1cc(C(N)=O)ccn1	CC(=O)c1cc(C(N)=O)[c]cn1 + [H]	4.916
ethyl	CCc1ccnc(C(C)=O)c1	CCc1[c]cnc(C(C)=O)c1 + [H]	4.919
methyl	CC(=O)c1cc(C)ccn1	CC(=O)c1cc(C)[c]cn1 + [H]	4.920
H	CC(=O)c1ccccn1	CC(=O)c1cc[c]cn1 + [H]	4.924
methylthio	CSc1ccnc(C(C)=O)c1	CSc1[c]cnc(C(C)=O)c1 + [H]	4.932
benzyl	CC(=O)c1cc(Cc2ccccc2)ccn1	CC(=O)c1cc(Cc2ccccc2)[c]cn1 + [H]	4.934
aminomethyl	CC(=O)c1cc(CN)ccn1	CC(=O)c1cc(CN)[c]cn1 + [H]	4.944
mercapto	CC(=O)c1cc(S)ccn1	CC(=O)c1cc(S)[c]cn1 + [H]	4.944
acetyl	CC(=O)c1ccnc(C(C)=O)c1	CC(=O)c1[c]cnc(C(C)=O)c1 + [H]	4.945
acetoxy	CC(=O)Oc1ccnc(C(C)=O)c1	CC(=O)Oc1[c]cnc(C(C)=O)c1 + [H]	4.947
amino	CC(=O)c1cc(N)ccn1	CC(=O)c1cc(N)[c]cn1 + [H]	4.949
acetamido	CC(=O)Nc1ccnc(C(C)=O)c1	CC(=O)Nc1[c]cnc(C(C)=O)c1 + [H]	4.952
methoxy	COc1ccnc(C(C)=O)c1	COc1[c]cnc(C(C)=O)c1 + [H]	4.959
hydroxymethyl	CC(=O)c1cc(CO)ccn1	CC(=O)c1cc(CO)[c]cn1 + [H]	4.968
ethynyl	C#Cc1ccnc(C(C)=O)c1	C#Cc1[c]cnc(C(C)=O)c1 + [H]	4.982
bromo	CC(=O)c1cc(Br)ccn1	CC(=O)c1cc(Br)[c]cn1 + [H]	4.985
hydroxy	CC(=O)c1cc(O)ccn1	CC(=O)c1cc(O)[c]cn1 + [H]	4.985
formyl	CC(=O)c1cc(C=O)ccn1	CC(=O)c1cc(C=O)[c]cn1 + [H]	4.990
methoxycarbonyl	COC(=O)c1ccnc(C(C)=O)c1	COC(=O)c1[c]cnc(C(C)=O)c1 + [H]	4.995
trifluoromethyl	CC(=O)c1cc(C(F)(F)F)ccn1	CC(=O)c1cc(C(F)(F)F)[c]cn1 + [H]	4.997
carboxy	CC(=O)c1cc(C(=O)O)ccn1	CC(=O)c1cc(C(=O)O)[c]cn1 + [H]	4.998
chloro	CC(=O)c1cc(Cl)ccn1	CC(=O)c1cc(Cl)[c]cn1 + [H]	5.005
cyano	CC(=O)c1cc(C#N)ccn1	CC(=O)c1cc(C#N)[c]cn1 + [H]	5.008
methylsulfonyl	CC(=O)c1cc(S(C)(=O)=O)ccn1	CC(=O)c1cc(S(C)(=O)=O)[c]cn1 + [H]	5.009
fluoro	CC(=O)c1cc(F)ccn1	CC(=O)c1cc(F)[c]cn1 + [H]	5.039
nitro	CC(=O)c1cc([N+](=O)[O-])ccn1	CC(=O)c1cc([N+](=O)[O-])[c]cn1 + [H]	5.060

substituent	molecule	product	bond dissociation enthalpy (eV)
4-methylphenyl	Cc1ccc(C(C=O)CB(O)O)cc1	Cc1ccc([CH]CB(O)O)cc1 + [CH]=O	3.037
carboxy	O=CC(CB(O)O)C(=O)O	[CH]=O + O=C(O)[CH]CB(O)O	3.063
methylsulfonyl	CS(=O)(=O)C(C=O)CB(O)O	CS(=O)(=O)[CH]CB(O)O + [CH]=O	3.343
cyanomethyl	N#CCC(C=O)CB(O)O	N#CC[CH]CB(O)O + [CH]=O	3.579
isopropyl	CC(C)C(C=O)CB(O)O	CC(C)[CH]CB(O)O + [CH]=O	3.612
H	O=CCCB(O)O	[CH]=O + [CH2]CB(O)O	3.687

**Proton affinity**

substituent	molecule	product	proton affinity (eV)
trifluoromethyl	N=C(CC(F)(F)F)C(F)(F)F	[NH2+]=C(CC(F)(F)F)C(F)(F)F	8.610
bromo	N=C(Br)CC(F)(F)F	[NH2+]=C(Br)CC(F)(F)F	8.779
H	N=CCC(F)(F)F	[NH2+]=CCC(F)(F)F	8.977
hydroxy	N=C(O)CC(F)(F)F	[NH2+]=C(O)CC(F)(F)F	9.166
methoxy	COC(=N)CC(F)(F)F	COC(=[NH2+])CC(F)(F)F	9.354
benzyl	N=C(Cc1ccccc1)CC(F)(F)F	[NH2+]=C(Cc1ccccc1)CC(F)(F)F	9.643
amino	N=C(N)CC(F)(F)F	NC(=[NH2+])CC(F)(F)F	9.742